Tautomers, computed (isolated molecules, 298.15 K, ±0.014 eV)

| tautomer A | tautomer B | ΔH (A to B) (eV) | ΔG (A to B) (eV) |
| --- | --- | --- | --- |
| ONc1nncnc1O | O=NC1=C(O)N=CNN1 | 1.283 | 1.275 |
| ONc1nncnc1O | O=c1[nH]cn[nH]c1=NO | -0.452 | -0.482 |
| ONc1nncnc1O | O=NC1NN=CN=C1O | 1.017 | 0.990 |
| ONc1nncnc1O | O=c1[nH]cnnc1NO | -0.218 | -0.222 |
| ONc1nncs1 | ON=c1[nH]ncs1 | -0.037 | -0.066 |
| ONc1nnn[nH]1 | ON=c1nn[nH][nH]1 | 0.886 | 0.899 |
| ONc1nnn[nH]1 | O=NC1=NNNN1 | 2.238 | 2.240 |
| ONc1nnn[nH]1 | ONc1nn[nH]n1 | -0.008 | -0.013 |
| ONc1nnn[nH]1 | ON=c1[nH]nn[nH]1 | 0.241 | 0.188 |
| ONc1nnns1 | ON=c1[nH]nns1 | 0.064 | 0.041 |
| ONc1nnns1 | O=NC1=NNNS1 | 1.750 | 1.748 |
| ONc1nnns1 | ON=c1nn[nH]s1 | 0.428 | 0.425 |